Reaction thermochemistry, calculated (isolated molecules, 298.15 K, machine-learned potential, ±0.6 kcal/mol)

reaction: type; reaction enthalpy (kcal/mol); ΔG (kcal/mol)
Oc1ccc[nH]1 + chlorine, ClCl -> Oc1ccc(Cl)[nH]1 + hydrogen chloride, Cl: chlorination of the aromatic ring; -26.7; -26.4
Oc1ccc[nH]1 + nitric acid, O[N+](=O)[O-] -> O=[N+]([O-])c1ccc(O)[nH]1 + water, O: nitration of the aromatic ring with nitric acid; -32.4; -30.8